**Effects of one substituent (computed, isolated molecules, 298.15 K, ±0.6 kcal/mol)**

Bond dissociation enthalpy

substituent	molecule	product	bond dissociation enthalpy (kcal/mol)
benzyl	CC(C)CC(=O)NCCc1ccccc1	CC(C)CC([NH])=O + [CH2]Cc1ccccc1	98.0
acetyl	CC(=O)CNC(=O)CC(C)C	[CH2]C(C)=O + CC(C)CC([NH])=O	91.9
methylthio	CSCNC(=O)CC(C)C	[CH2]SC + CC(C)CC([NH])=O	89.5
phenyl	CC(C)CC(=O)NCc1ccccc1	CC(C)CC([NH])=O + [CH2]c1ccccc1	84.3
fluoro	CC(C)CC(=O)NCF	CC(C)CC([NH])=O + [CH2]F	100.0
formyl	CC(C)CC(=O)NCC=O	CC(C)CC([NH])=O + [CH2]C=O	89.9
mercapto	CC(C)CC(=O)NCS	CC(C)CC([NH])=O + [CH2]S	90.7
isopropyl	CC(C)CNC(=O)CC(C)C	[CH2]C(C)C + CC(C)CC([NH])=O	97.2
carbamoyl	CC(C)CC(=O)NCC(N)=O	CC(C)CC([NH])=O + [CH2]C(N)=O	94.9
phenoxy	CC(C)CC(=O)NCOc1ccccc1	CC(C)CC([NH])=O + [CH2]Oc1ccccc1	97.8
tert-butyl	CC(C)CC(=O)NCC(C)(C)C	CC(C)CC([NH])=O + [CH2]C(C)(C)C	97.7
hydroxy	CC(C)CC(=O)NCO	CC(C)CC([NH])=O + [CH2]O	98.4

substituent	molecule	product	bond dissociation enthalpy (kcal/mol)
acetoxy	CC(=O)Oc1ccc2ccccc2c1	CC(=O)Oc1c[c]c2ccccc2c1 + [H]	113.3
methylthio	CSc1ccc2ccccc2c1	CSc1c[c]c2ccccc2c1 + [H]	112.8
methyl	Cc1ccc2ccccc2c1	Cc1c[c]c2ccccc2c1 + [H]	112.9
hydroxymethyl	OCc1ccc2ccccc2c1	OCc1c[c]c2ccccc2c1 + [H]	113.0
carbamoyl	NC(=O)c1ccc2ccccc2c1	NC(=O)c1c[c]c2ccccc2c1 + [H]	113.2
vinyl	C=Cc1ccc2ccccc2c1	C=Cc1c[c]c2ccccc2c1 + [H]	113.0
acetyl	CC(=O)c1ccc2ccccc2c1	CC(=O)c1c[c]c2ccccc2c1 + [H]	113.0
cyano	N#Cc1ccc2ccccc2c1	N#Cc1c[c]c2ccccc2c1 + [H]	113.6
fluoro	Fc1ccc2ccccc2c1	Fc1c[c]c2ccccc2c1 + [H]	113.5
methylsulfonyl	CS(=O)(=O)c1ccc2ccccc2c1	CS(=O)(=O)c1c[c]c2ccccc2c1 + [H]	113.4
amino	Nc1ccc2ccccc2c1	Nc1c[c]c2ccccc2c1 + [H]	113.0
trifluoromethyl	FC(F)(F)c1ccc2ccccc2c1	FC(F)(F)c1c[c]c2ccccc2c1 + [H]	113.6

Proton affinity

substituent	molecule	product	proton affinity (kcal/mol)
methylthio	C#CCC(N)CSC	C#CCC([NH3+])CSC	224.9
dimethylamino	C#CCC(N)CN(C)C	C#CCC([NH3+])CN(C)C	230.7
carboxy	C#CCC(N)CC(=O)O	C#CCC([NH3+])CC(=O)O	224.6
aminomethyl	C#CCC(N)CCN	C#CCC([NH3+])CCN	236.4
trifluoromethyl	C#CCC(N)CC(F)(F)F	C#CCC([NH3+])CC(F)(F)F	215.9
formyl	C#CCC(N)CC=O	C#CCC([NH3+])CC=O	224.1
bromo	C#CCC(N)CBr	C#CCC([NH3+])CBr	218.4
methoxycarbonyl	C#CCC(N)CC(=O)OC	C#CCC([NH3+])CC(=O)OC	228.3
tert-butyl	C#CCC(N)CC(C)(C)C	C#CCC([NH3+])CC(C)(C)C	225.5
mercapto	C#CCC(N)CS	C#CCC([NH3+])CS	222.2
nitro	C#CCC(N)C[N+](=O)[O-]	C#CCC([NH3+])C[N+](=O)[O-]	215.6
chloro	C#CCC(N)CCl	C#CCC([NH3+])CCl	218.1